Enthalpies of homolysis (computed, isolated molecules, 298.15 K, from a machine-learned potential, ±2 kJ/mol)

C#CN1CCOC(C(=O)OC)C1:

| bond | radicals formed | enthalpy of homolysis (kJ/mol) |
| --- | --- | --- |
| C-N | [C]#C + COC(=O)C1C[N]CCO1 | 478.2 |
| C-H | [C]#CN1CCOC(C(=O)OC)C1 + hydrogen atom ([H]) | 477.4 |
| C-H | C#CN1CCOC(C(=O)O[CH2])C1 + hydrogen atom ([H]) | 420.0 |
| C-O | C#CN1CCOC([C]=O)C1 + methoxy radical (C[O]) | 419.4 |
| C-H | C#CN1C[CH]OC(C(=O)OC)C1 + hydrogen atom ([H]) | 410.7 |
| C-H | C#CN1[CH]C(C(=O)OC)OCC1 + hydrogen atom ([H]) | 399.0 |
| C-H | C#CN1[CH]COC(C(=O)OC)C1 + hydrogen atom ([H]) | 398.2 |
| C-C | C#CN1C[CH]OCC1 + CO[C]=O | 371.2 |
| C-O | C#CN1CCOC(C([O])=O)C1 + methyl radical ([CH3]) | 370.5 |
| C-H | C#CN1CCO[C](C(=O)OC)C1 + hydrogen atom ([H]) | 370.5 |

C#CN1CCOC(C(C)(C)C)C1:

| bond | radicals formed | enthalpy of homolysis (kJ/mol) |
| --- | --- | --- |
| C-N | [C]#C + CC(C)(C)C1C[N]CCO1 | 477.5 |
| C-H | [C]#CN1CCOC(C(C)(C)C)C1 + hydrogen atom ([H]) | 474.1 |
| C-H | C#CN1CCOC(C([CH2])(C)C)C1 + hydrogen atom ([H]) | 425.9 |
| C-H | C#CN1C[CH]OC(C(C)(C)C)C1 + hydrogen atom ([H]) | 407.4 |
| C-H | C#CN1CCO[C](C(C)(C)C)C1 + hydrogen atom ([H]) | 402.7 |
| C-H | C#CN1[CH]COC(C(C)(C)C)C1 + hydrogen atom ([H]) | 395.0 |
| C-H | C#CN1[CH]C(C(C)(C)C)OCC1 + hydrogen atom ([H]) | 392.6 |
| C-C | C#CN1CCOC([C](C)C)C1 + methyl radical ([CH3]) | 365.0 |
| C-C | C#CN1C[CH]OCC1 + tert-butyl radical (C[C](C)C) | 358.7 |